# Reaction enthalpies from bond strengths, computed (gas phase, 298.15 K, bond dissociation enthalpies in kcal/mol, machine-learned potential, ±0.5 kcal/mol)

C=CCNC=CC=O + water (O) → C=CCNC=CO + formaldehyde (C=O)
Broken: C-C in C=CCNC=CC=O 107.3, O-H in water (O) 118.6
Formed: C-O in C=CCNC=CO 107.2, C-H in formaldehyde (C=O) 88.1
ΔH = 225.9 - 195.3 = 30.6 kcal/mol